Reaction enthalpies from bond strengths, computed (isolated molecules, 298.15 K, bond dissociation enthalpies in kJ/mol, machine-learned potential, ±2 kJ/mol):

Cc1ccc2nc(Cl)[nH]c2c1 + hydrogen ([H][H]) -> hydrogen chloride (Cl) + Cc1ccc2nc[nH]c2c1
Broken: Cl-C in Cc1ccc2nc(Cl)[nH]c2c1 412.5, H-H in hydrogen ([H][H]) 435.4
Formed: Cl-H in hydrogen chloride (Cl) 431.1, C-H in Cc1ccc2nc[nH]c2c1 483.5
ΔH = 847.9 - 914.6 = -66.7 kJ/mol

O=NOCC(=O)NCCc1ccccc1 + hydrogen chloride (Cl) -> ClNCCc1ccccc1 + O=CCON=O
Broken: N-C in O=NOCC(=O)NCCc1ccccc1 424.4, Cl-H in hydrogen chloride (Cl) 431.1
Formed: N-Cl in ClNCCc1ccccc1 255.5, C-H in O=CCON=O 374.1
ΔH = 855.5 - 629.6 = 225.9 kJ/mol